# Bond strengths (computed, gas phase, 298.15 K, ±2 kJ/mol)

## C=CC(CC(=O)O)OC=N

bond: radicals formed; bond dissociation enthalpy (kJ/mol)
C-H: [CH]=CC(CC(=O)O)OC=N + [H] (hydrogen atom); 467.0
O-H: C=CC(CC([O])=O)OC=N + [H] (hydrogen atom); 460.3
C-H: C=[C]C(CC(=O)O)OC=N + [H] (hydrogen atom); 459.5
C-O: C=CC(C[C]=O)OC=N + [OH] (hydroxyl radical); 457.5
C-H: C=CC(CC(=O)O)O[C]=N + [H] (hydrogen atom); 422.5
C-C: [CH]=C (vinyl radical) + N=CO[CH]CC(=O)O; 415.5
N-H: C=CC(CC(=O)O)OC=[N] + [H] (hydrogen atom); 415.0
C-O: C=CC([O])CC(=O)O + [CH]=N; 413.9
C-H: C=CC([CH]C(=O)O)OC=N + [H] (hydrogen atom); 399.5
C-C: [CH2]C(C=C)OC=N + O=[C]O; 391.3
C-H: C=C[C](CC(=O)O)OC=N + [H] (hydrogen atom); 359.6
C-C: C=C[CH]OC=N + [CH2]C(=O)O; 293.1
C-O: C=C[CH]CC(=O)O + N=C[O]; 281.3

## O=[N+]([O-])CC(O)=Cc1ccccc1

C-C: [CH]=C(O)C[N+](=O)[O-] + [c]1ccccc1 (phenyl radical); 505.2
C-H: O=[N+]([O-])CC(O)=Cc1cc[c]cc1 + [H] (hydrogen atom); 472.6
C-H: O=[N+]([O-])CC(O)=Cc1[c]cccc1 + [H] (hydrogen atom); 471.5
C-H: O=[N+]([O-])CC(O)=Cc1c[c]ccc1 + [H] (hydrogen atom); 470.8
C-O: O=[N+]([O-])C[C]=Cc1ccccc1 + [OH] (hydroxyl radical); 465.5
C-H: O=[N+]([O-])CC(O)=[C]c1ccccc1 + [H] (hydrogen atom); 448.8
C-C: [CH2][N+](=O)[O-] + O[C]=Cc1ccccc1; 427.3
O-H: [O]C(=Cc1ccccc1)C[N+](=O)[O-] + [H] (hydrogen atom); 329.4
C-H: O=[N+]([O-])[CH]C(O)=Cc1ccccc1 + [H] (hydrogen atom); 318.5
C-N: O=[N+][O-] + [CH2]C(O)=Cc1ccccc1; 184.9